Calculated deprotonation enthalpies (gas phase, 298.15 K, ±0.018 eV):

CC(=O)OCNCS:

{"ion_formed": "CC(=O)OCNC[S-]", "atom": "S", "deprotonation_enthalpy_ev": 15.121}
{"ion_formed": "[CH2-]C(=O)OCNCS", "atom": "C", "deprotonation_enthalpy_ev": 15.821}

CN=CN:

{"ion_formed": "CN=C[NH-]", "atom": "N", "deprotonation_enthalpy_ev": 15.895}

NCC(=O)NO:

{"ion_formed": "NCC(=O)[N-]O", "atom": "N", "deprotonation_enthalpy_ev": 14.848}
{"ion_formed": "NCC(=O)N[O-]", "atom": "O", "deprotonation_enthalpy_ev": 15.307}
{"ion_formed": "N[CH-]C(=O)NO", "atom": "C", "deprotonation_enthalpy_ev": 15.834}